Distorted molecules: calculated positions (Å) and forces (kcal/mol/Å, ±0.2); atoms in the order of the SMILES, hydrogens last

C=C/C=C\N[C@@H](C=C)COC:

Energy above the relaxed shape: 43.6 kcal/mol

atom x y z Fx Fy Fz
C1 2.152 -2.493 3.022 -10.7 63.9 -63.2
C2 1.443 -1.711 2.143 37.1 4.8 8.7
C3 0.054 -1.944 1.864 -11.1 -50.9 38.3
C4 -0.716 -1.227 1.074 -20.7 62.6 -60.4
N5 -0.289 -0.063 0.290 -32.3 -47.6 60.1
C6 -1.012 0.216 -0.911 57.9 26.6 -18.3
C7 -2.300 0.841 -0.679 -116.4 40.8 74.4
C8 -2.841 1.290 0.607 55.6 -42.5 -84.1
C9 -0.142 1.254 -1.702 30.6 -14.8 110.9
O10 1.166 0.697 -1.944 -58.0 23.7 1.2
C11 1.855 1.696 -2.641 99.3 -88.7 -13.6
H12 1.725 -3.333 3.434 -17.0 -37.1 25.1
H13 3.179 -2.257 3.095 21.1 -3.5 12.5
H14 1.983 -0.845 1.620 -19.6 -30.8 21.1
H15 -0.433 -2.835 2.398 18.0 34.3 -18.7
H16 -1.766 -1.389 0.885 -2.1 -11.2 9.1
H17 0.683 -0.149 0.212 33.2 10.0 -19.6
H18 -1.043 -0.615 -1.604 -11.1 -14.2 -1.6
H19 -3.058 0.940 -1.545 35.4 -6.4 29.2
H20 -3.890 1.607 0.641 16.7 1.7 2.8
H21 -2.181 1.195 1.502 -21.4 4.3 -18.4
H22 -0.047 2.185 -1.017 -2.8 -29.1 -27.8
H23 -0.678 1.451 -2.538 -26.6 21.3 -69.2
H24 2.144 2.498 -2.017 -3.3 28.3 12.6
H25 1.427 1.952 -3.597 -5.8 5.7 -4.0
H26 2.877 1.049 -2.801 -45.8 48.9 -7.2

CC(=O)O[C@@H]1CC[C@H](C(=O)O)C1:

Energy above the relaxed shape: 10.3 kcal/mol

atom x y z Fx Fy Fz
C1 2.772 -1.495 0.244 0.1 -0.4 0.2
C2 1.342 -1.681 0.644 1.5 0.7 -0.3
O3 0.958 -2.187 1.667 -0.6 -0.3 0.5
O4 0.512 -1.181 -0.294 -1.0 -0.2 -0.3
C5 -0.881 -1.130 0.072 0.8 0.3 0.0
C6 -1.613 -0.665 -1.172 -0.5 -0.9 -0.2
C7 -1.244 0.819 -1.275 0.4 0.5 -1.2
C8 -1.049 1.282 0.202 7.2 -2.6 3.6
C9 0.260 2.008 0.345 104.5 -33.2 56.9
O10 1.343 1.578 0.975 -121.0 51.2 -72.2
O11 0.224 3.201 -0.288 6.7 -16.6 11.1
C12 -1.113 0.007 1.056 -0.6 -1.0 1.2
H13 2.922 -1.788 -0.791 -0.1 -0.1 -0.1
H14 3.008 -0.436 0.336 -0.3 0.4 0.2
H15 3.412 -2.072 0.903 -0.2 -0.1 -0.2
H16 -1.188 -2.102 0.450 -0.1 0.2 0.0
H17 -1.335 -1.236 -2.055 0.0 0.4 0.3
H18 -2.685 -0.786 -1.006 0.4 0.1 -0.1
H19 -0.313 0.929 -1.828 0.0 -0.1 0.2
H20 -2.000 1.410 -1.785 0.0 0.0 0.2
H21 -1.832 1.988 0.476 0.8 1.0 0.3
H22 1.098 3.595 -0.175 1.7 0.3 0.5
H23 -2.109 -0.104 1.485 0.1 0.0 -0.3
H24 -0.391 0.006 1.867 0.0 0.3 -0.3

CSc1ncccc1C#N:

Energy above the relaxed shape: 208.4 kcal/mol

atom x y z Fx Fy Fz
C1 -2.375 1.570 -1.128 74.1 -140.3 12.0
S2 -0.997 1.811 0.002 -28.9 86.7 31.5
C3 -0.080 0.472 0.113 48.8 -92.9 -29.6
N4 -0.633 -0.653 -0.845 131.9 -53.7 78.2
C5 0.234 -1.830 -0.753 22.3 194.9 104.3
C6 1.541 -1.970 0.151 -170.9 -259.2 -255.1
C7 1.665 -1.067 0.916 -30.7 300.5 113.7
C8 1.179 0.405 0.915 -106.3 -87.6 -72.2
C9 1.476 1.430 1.857 -182.1 -628.4 -659.2
N10 1.675 2.072 2.560 189.4 615.1 661.5
H11 -2.847 2.416 -1.287 -67.8 90.2 8.6
H12 -1.825 1.467 -2.030 3.2 -16.6 -28.3
H13 -2.845 0.560 -0.894 -1.0 43.3 -8.8
H14 -0.048 -2.521 -1.356 -40.1 -106.0 -87.7
H15 1.893 -3.078 0.066 2.6 59.8 14.2
H16 2.486 -1.053 1.365 155.4 -5.8 116.9

N#CCC(=O)[C@@H](O)Cc1ccccc1:

Energy above the relaxed shape: 13.1 kcal/mol

atom x y z Fx Fy Fz
N1 -3.473 -2.177 0.151 3.4 -3.8 0.8
C2 -3.031 -1.120 0.002 -8.8 34.8 -6.1
C3 -2.551 0.293 -0.223 155.9 -149.7 47.7
C4 -1.445 0.288 -1.335 -28.1 19.3 6.0
O5 -1.312 1.326 -1.940 7.5 0.2 -5.2
C6 -0.590 -0.918 -1.674 -1.6 -2.5 5.7
O7 0.291 -0.583 -2.711 -1.1 0.5 1.5
C8 0.182 -1.448 -0.454 -0.2 -0.9 -0.3
C9 0.884 -0.386 0.348 0.5 0.9 -0.1
C10 0.509 -0.143 1.670 -0.7 -0.7 -0.1
C11 1.130 0.851 2.420 -0.6 0.1 0.7
C12 2.137 1.620 1.853 0.3 -0.1 -0.9
C13 2.525 1.383 0.537 0.1 0.0 0.1
C14 1.907 0.386 -0.209 0.0 0.0 -0.2
H15 -3.241 0.932 -0.396 -104.8 95.9 -27.0
H16 -1.935 0.509 0.711 -21.8 4.3 -22.3
H17 -1.272 -1.710 -2.005 -0.3 0.3 -0.1
H18 0.079 0.325 -2.965 0.0 1.0 -0.5
H19 0.898 -2.167 -0.853 0.1 -0.1 0.1
H20 -0.503 -2.003 0.188 0.0 0.2 -0.2
H21 -0.265 -0.753 2.122 0.2 0.2 0.0
H22 0.829 1.018 3.444 0.0 0.0 -0.1
H23 2.623 2.393 2.431 0.1 0.2 0.2
H24 3.315 1.972 0.093 -0.1 -0.1 0.1
H25 2.216 0.200 -1.228 -0.1 0.0 0.3